## Geometry, calculated (gas phase, Å, at the energy minimum)

### O=C(c1ccccc1)c1cncc2ncnnc12, C13H8N4O

26
C13H8N4O
C 0.4667 1.2722 -1.0085
C -1.6974 -0.7401 2.2795
C -0.6954 -0.7821 1.3007
H 2.0954 -1.1800 -2.6796
C -0.1131 -0.2644 3.7839
C -2.3868 -1.3391 -0.2815
N -3.3726 -1.2921 0.6595
H -0.3933 1.4222 -0.3702
H 1.0106 3.3460 -1.0061
C 0.7749 -0.0023 -1.4823
C 2.3605 2.1694 -2.1906
H 3.5325 0.7530 -3.3017
C 1.8779 -0.1855 -2.3178
C 2.6723 0.8966 -2.6637
H -3.8150 -0.9688 2.6448
H -2.7059 -1.5960 -1.2821
H 0.2083 -0.0329 4.7890
C -3.0380 -1.0021 1.8912
C -1.0611 -1.0828 -0.0348
H 2.9786 3.0128 -2.4636
C 1.2554 2.3579 -1.3683
N 0.6150 -0.5830 1.6303
O -0.0147 -2.2087 -1.8045
C -0.0675 -1.1813 -1.1589
N -1.3886 -0.4654 3.5682
N 0.9013 -0.3234 2.8671

Rotational constants (GHz): 0.777, 0.319, 0.265

### C=C[C@@]12CC[C@@H](CSC3CCC3)N[C@@H]1[C@H](C(C)(C)C)[C@H](C(=O)O)C2, C20H33NO2S

57
C20H33NO2S
C 2.3494 0.3323 -0.4846
C -0.7379 -0.7102 1.4650
H 1.7395 -0.1831 -3.3641
C 2.9700 0.8089 -1.8226
C -5.5309 0.1052 2.4413
H -3.4615 -0.8364 2.4760
C 4.4801 0.9377 -1.5911
H -3.5830 1.2436 1.0789
H -0.7295 -1.2514 2.4142
H -5.9925 1.8356 1.0274
C 2.7799 -0.0735 -3.0617
C -4.3326 -0.6660 1.8471
H 4.9597 1.3600 -2.4748
H 1.2210 -1.9880 -1.3330
O 1.9618 -2.6441 -1.4317
C 0.6765 -0.2080 1.1675
H -2.3566 -1.8287 0.5816
C -5.7118 0.7864 1.0674
C 2.4022 2.1962 -2.1321
H 2.1081 1.2005 2.0922
C -2.1153 0.3695 -1.0965
O 4.1193 -2.6986 -0.9312
H 2.7056 1.0959 0.2114
S -3.8951 0.0616 -0.9651
H 3.7911 -0.8564 0.6216
C 1.7369 -1.3391 1.2120
H -0.7751 -2.5257 0.2873
C 0.3296 1.3874 3.1257
C -1.2349 -0.8788 -0.9788
C 2.8223 -1.0066 0.1523
H 4.6920 1.5952 -0.7457
H -6.3822 0.2085 0.4310
H -1.9611 0.8139 -2.0819
H -1.5498 -1.5742 -1.7597
H 0.2786 -0.1884 -2.1599
H -6.3622 -0.4769 2.8296
N 0.1839 -0.5810 -1.2313
H 3.2033 -1.0672 -2.9446
C 0.8280 0.3370 -0.2772
H -1.3948 0.1502 1.6075
H 2.1676 -1.4209 2.2087
H -4.6531 -1.6077 1.4025
H 2.5321 2.8743 -1.2866
H 3.2982 0.4042 -3.8949
C -1.3187 -1.5824 0.3631
H 0.7454 2.1295 3.7917
H -0.6972 1.0997 3.2977
C 3.0392 -2.1813 -0.7909
C -4.2419 0.4337 0.7613
H 1.2713 -2.2974 0.9860
H 1.3373 2.1537 -2.3697
H 0.4199 1.3506 -0.3457
C 1.0802 0.8608 2.1574
H 4.9331 -0.0344 -1.3956
H -1.8519 1.1278 -0.3592
H 2.9148 2.6271 -2.9927
H -5.2085 0.8193 3.1971

Rotational constants (GHz): 0.418, 0.124, 0.120

### CC(=O)CC[C@@H](F)CS(C)(=O)=O, C7H13FO3S

25
C7H13FO3S
H -0.7043 -0.5444 0.0592
C 0.6887 0.6067 -2.0219
O -1.6757 -1.3399 2.3133
H 1.0861 -1.3705 2.7848
H -1.4675 1.4247 1.4393
H 0.7715 -1.8762 -3.4691
F 1.2101 -0.3491 0.6401
H 1.0156 1.3664 -2.7366
H 1.1202 -0.0168 3.9645
H -0.7765 1.7472 -0.9464
H -0.7172 -1.5362 -4.3793
H 0.1894 1.6081 2.0410
O -1.5207 -0.2162 -2.3819
C 0.1267 -1.0897 -3.8633
H 1.5658 -0.0114 -1.8212
C -0.3585 -0.2354 -2.7233
C -0.5312 0.8995 1.6328
O -1.6126 0.5293 3.9530
C -0.0288 0.2531 0.3640
C 0.5465 -0.8497 3.5682
H 0.2656 -1.5295 4.3694
H 0.7254 -0.4994 -4.5569
C 0.1774 1.2586 -0.7481
S -0.9808 -0.2451 2.9249
H 0.8848 2.0160 -0.4066

Rotational constants (GHz): 1.797, 0.363, 0.350

### O=C(COc1ccccc1)Cc1ccco1, C13H12O3

28
C13H12O3
C 1.6377 0.8723 3.1173
H -2.9218 -2.2422 -3.8734
H 1.1204 2.6655 -0.2552
H 3.4147 2.0548 3.3258
H -2.0398 0.2147 1.6305
H 1.7686 0.3603 4.0601
O -1.7195 -2.1719 -2.1909
C 2.3764 2.4689 1.4867
H -0.1716 -0.1842 2.6757
C -1.0932 -1.4079 0.6044
C -1.6306 0.0182 0.6390
H 0.5511 0.0963 -2.7956
C 1.2833 2.1699 0.6910
O -0.6803 0.9882 0.2536
C -1.2142 -0.8027 -3.8794
H -1.2529 -0.3047 -4.8314
C 0.3576 1.2147 1.1130
C -0.0770 -1.7357 -0.4739
H 0.8116 -1.1225 -0.3230
C -0.2689 -0.5992 -2.8221
C 0.5299 0.5592 2.3286
H 3.0872 3.2122 1.1546
H 0.1894 -2.7852 -0.3608
O -1.5053 -2.2334 1.3838
C 2.5613 1.8206 2.7070
C -2.0650 -1.7602 -3.4411
C -0.6159 -1.4547 -1.8291
H -2.4332 0.0889 -0.0952

Rotational constants (GHz): 1.111, 0.314, 0.269

### O=C[C@@H]1N[C@@H](Cl)OC[C@@H]1C(F)F, C6H8ClF2NO2

20
C6H8ClF2NO2
C 1.9933 0.2660 -0.2755
H -0.8222 0.0353 -1.8538
H -1.3314 -1.1804 0.9026
Cl 3.0383 -0.0808 1.1910
N 0.9871 1.1812 0.0878
O -1.1788 2.7251 0.2452
F -1.6844 -1.7382 -1.6184
H 0.3265 -2.5096 -0.4934
C -1.3739 -0.5226 -1.0994
H 0.7368 1.8477 -0.6268
C -1.2354 1.6894 0.8581
C -0.1450 0.6435 0.7983
H -2.0937 1.4449 1.5021
H 1.0231 -1.8317 0.9919
H 0.1493 0.4393 1.8347
C -0.6377 -0.6980 0.2101
O 1.5544 -0.9449 -0.7960
C 0.5841 -1.5902 0.0219
F -2.5542 0.1206 -0.8762
H 2.6636 0.7035 -1.0041

Rotational constants (GHz): 1.220, 0.627, 0.460

### O=C[C@@H]1N[C@H](Cl)OC[C@H]1C(F)F, C6H8ClF2NO2

20
C6H8ClF2NO2
F -0.3252 -0.2579 -2.7531
Cl 0.8738 0.6604 2.5948
H -1.2608 -1.2381 1.7650
H -1.6377 2.0009 0.3734
C -1.7147 0.9833 0.7866
H 1.0294 -1.6002 -1.0674
H 0.9693 1.2297 -2.5191
C 1.4171 -0.7166 -0.5595
C 0.3752 0.3942 -0.5935
C -0.8876 -0.1086 0.1121
F -0.8989 1.7280 -2.0518
C 0.1002 0.8044 -2.0187
H 0.7766 1.2684 -0.0778
H 2.3449 -0.4078 -1.0358
H 0.8852 -1.7023 2.4698
H -1.5491 -0.5562 -0.6362
C 0.7276 -0.9935 1.6686
N -0.5304 -1.1548 1.0676
O -2.4604 0.7233 1.6963
O 1.7652 -1.0564 0.7788

Rotational constants (GHz): 1.158, 0.658, 0.517